Computed bond strengths (isolated molecules, 298.15 K, ±0.5 kcal/mol)

**C#CS(C)=O**

bond: radicals formed; bond dissociation enthalpy (kcal/mol)
- C-S: C#C[S]=O + [CH3]; 50.7
- C-S: [C]#C + C[S]=O; 80.0
- C-H: C#CS([CH2])=O + [H]; 103.2
- C-H: [C]#CS(C)=O + [H]; 127.4

**CC1CCCC(CO)O1**

- C-C: CC1CCC[CH]O1 + [CH2]O; 86.9
- C-C: [CH3] + OCC1CCC[CH]O1; 89.3
- C-H: CC1CCCC([CH]O)O1 + [H]; 95.3
- C-H: C[C]1CCCC(CO)O1 + [H]; 95.4
- C-H: CC1CCC[C](CO)O1 + [H]; 96.3
- C-O: [CH2]C1CCCC(C)O1 + [OH]; 96.8
- C-H: CC1C[CH]CC(CO)O1 + [H]; 99.1
- C-H: CC1CC[CH]C(CO)O1 + [H]; 100.6
- C-H: CC1[CH]CCC(CO)O1 + [H]; 100.7
- C-H: [CH2]C1CCCC(CO)O1 + [H]; 102.9
- O-H: CC1CCCC(C[O])O1 + [H]; 106.7

**Oc1nc(Cl)co1**

- O-H: [O]c1nc(Cl)co1 + [H]; 77.2
- C-Cl: Oc1n[c]co1 + [Cl]; 100.4
- C-O: [OH] + Clc1co[c]n1; 122.5
- C-H: Oc1nc(Cl)[c]o1 + [H]; 123.9

**CC1CCC(C=NO)S1**

- N-O: CC1CCC(C=[N])S1 + [OH]; 62.0
- C-H: CC1CC[C](C=NO)S1 + [H]; 78.5
- C-C: [CH3] + ON=CC1CC[CH]S1; 82.2
- O-H: CC1CCC(C=N[O])S1 + [H]; 84.7
- C-C: CC1CC[CH]S1 + [CH]=NO; 88.7
- C-H: C[C]1CCC(C=NO)S1 + [H]; 91.2
- C-H: CC1C[CH]C(C=NO)S1 + [H]; 99.0
- C-H: CC1[CH]CC(C=NO)S1 + [H]; 99.5
- C-H: [CH2]C1CCC(C=NO)S1 + [H]; 100.8
- C-H: CC1CCC([C]=NO)S1 + [H]; 105.7